# Isomers (calculated, isolated molecules, 298.15 K)

## C13H16OS (±0.2 kcal/mol)

isomer: relative enthalpy (kcal/mol)
O=C[C@H]1CCC[C@H](Sc2ccccc2)C1: 0.0
O=C[C@H]1CCC[C@@H](Sc2ccccc2)C1: 0.3

## C12H23N3O3SSi (±0.9 kcal/mol)

CC(=O)NC[C@H](C)c1ccc([Si](C)(C)CS(N)(=O)=O)[nH]1: 0.0
C[Si](C)(C)[C@H]1C[C@@H](S(=O)(=O)c2cnn[nH]2)CC[C@@H]1CO: 58.6

## C13H12N2O3S2 (±0.3 kcal/mol)

CC(=O)/C(=N\c1cncs1)c1ccc(S(C)(=O)=O)cc1: 0.0
CC(=O)/C(=N/c1cncs1)c1ccc(S(C)(=O)=O)cc1: 0.0

## C9H15OP (±0.2 kcal/mol)

C=CC/C=C/[C@H](C=O)P(C)C: 0.0
C=CC/C=C\[C@H](C=O)P(C)C: 1.3

## C10H23NOSi (±0.2 kcal/mol)

CO/C(CC(C)C)=N/C[Si](C)(C)C: 0.0
CO/C(CC(C)C)=N\C[Si](C)(C)C: 4.0

## C6H13NO2S3 (±0.2 kcal/mol)

CS[C@H]1SCCC[C@H]1S(N)(=O)=O: 0.0
CS[C@H]1SCCC[C@@H]1S(N)(=O)=O: 1.6

## C6H11N3 (±0.4 kcal/mol)

Cc1nc(C(C)C)n[nH]1: 0.0
CC(C)(C)c1ncn[nH]1: 3.6
CC(C)(C)c1nnc[nH]1: 9.1
CC(C)(C)n1cnnc1: 14.6
CC[C@H](N)c1cc[nH]n1: 15.4
CC(C)c1[nH]ncc1N: 16.1
CC(C)c1cnn(C)n1: 21.2
Cc1cn(C(C)C)nn1: 21.8

## C11H14N2O3 (±0.7 kcal/mol)

O=C(O)CNC(=O)NCCc1ccccc1: 0.0
CC(=O)OCNC(=O)NCc1ccccc1: 4.8
Nc1ccc(CN(C=O)CCC(=O)O)cc1: 9.8
COC(=O)CNC(=O)NCc1ccccc1: 12.4
CC(=O)OCN(C=O)Cc1ccc(N)cc1: 14.9
CC(=O)NCN(C=O)COc1ccccc1: 21.8
COC(=O)CN(C=O)Cc1ccc(N)cc1: 22.2
COc1ccc(C[C@H](N=O)NC(C)=O)cc1: 78.6
CC(=O)C[C@H](CN)c1ccc([N+](=O)[O-])cc1: 90.4
NC[C@H](CC=O)Cc1ccc([N+](=O)[O-])cc1: 97.3
NCC[C@H](CC=O)c1ccc([N+](=O)[O-])cc1: 98.2
CN(C)[C@H](C=O)Cc1ccc([N+](=O)[O-])cc1: 109.7